# Calculated reaction enthalpies from bond strengths (isolated molecules, 298.15 K, bond dissociation enthalpies in kcal/mol, ±0.5 kcal/mol)

COCC(O)CSC + hydrogen ([H][H]) -> CSCC(O)CO + methane (C); broken O-C in COCC(O)CSC 83.7, H-H in hydrogen ([H][H]) 104.1; formed O-H in CSCC(O)CO 106.8, C-H in methane (C) 104.7; ΔH 187.8 - 211.5 = -23.7 kcal/mol

CS(=O)(=O)CC(O)CF + hydrogen ([H][H]) -> hydrogen fluoride (F) + CC(O)CS(C)(=O)=O; broken F-C in CS(=O)(=O)CC(O)CF 113.5, H-H in hydrogen ([H][H]) 104.1; formed F-H in hydrogen fluoride (F) 136.3, C-H in CC(O)CS(C)(=O)=O 103.1; ΔH 217.6 - 239.4 = -21.8 kcal/mol

CS(=O)(=O)CC(O)CS + hydrogen bromide (Br) -> OC(Br)CS + dimethyl sulfone (CS(C)(=O)=O); broken C-C in CS(=O)(=O)CC(O)CS 89.7, Br-H in hydrogen bromide (Br) 87.2; formed C-Br in OC(Br)CS 69.2, C-H in dimethyl sulfone (CS(C)(=O)=O) 104.6; ΔH 176.9 - 173.8 = 3.1 kcal/mol

CSCC(O)CBr + hydrogen ([H][H]) -> CC(O)CBr + methanethiol (CS); broken C-S in CSCC(O)CBr 74.2, H-H in hydrogen ([H][H]) 104.1; formed C-H in CC(O)CBr 102.7, S-H in methanethiol (CS) 86.1; ΔH 178.3 - 188.8 = -10.5 kcal/mol